Conformers of C1CC[C@H]2OC[C@H](NC[C@@H]3CCOC3)[C@@H]2C1, computed (gas phase, atoms numbered as in the SMILES, hydrogens last, machine-learned potential, ±0.1 kcal/mol)

| conformer | shape | energy above the lowest (kcal/mol) |
| --- | --- | --- |
| 1 | C6-C7-N8-C9 75°; C7-N8-C9-C10 -177°; N8-C9-C10-C11 -177°; O5 on C4 equatorial; C7 on C15 equatorial | 0.00 |
| 2 | C6-C7-N8-C9 75°; C7-N8-C9-C10 176°; N8-C9-C10-C11 -65°; O5 on C4 equatorial; C7 on C15 equatorial | 0.50 |
| 3 | C6-C7-N8-C9 156°; C7-N8-C9-C10 -179°; N8-C9-C10-C11 180°; O5 on C4 equatorial; C7 on C15 equatorial | 1.25 |
| 4 | C6-C7-N8-C9 76°; C7-N8-C9-C10 -172°; N8-C9-C10-C11 58°; O5 on C4 equatorial; C7 on C15 equatorial | 1.74 |
| 5 | C6-C7-N8-C9 71°; C7-N8-C9-C10 76°; N8-C9-C10-C11 171°; O5 on C4 equatorial; C7 on C15 equatorial | 2.15 |